# Conformers (calculated, gas phase, atoms numbered as in the SMILES, hydrogens last, ±0.004 eV)

## CC(C)[C@@H]1C[C@@H](NN)CCN1

conformer,shape,relative energy (eV)
1,C1-C2-C4-C5 -48°; C5-C6-N7-N8 -73°; C6-N7-N8-H24 154°; C2 on C4 axial; N7 on C6 equatorial,0.000
2,C1-C2-C4-C5 58°; C5-C6-N7-N8 -77°; C6-N7-N8-H24 -29°,0.128
3,C1-C2-C4-C5 -53°; C5-C6-N7-N8 -164°; C6-N7-N8-H24 30°,0.131
4,C1-C2-C4-C5 -179°; C5-C6-N7-N8 -69°; C6-N7-N8-H24 -31°,0.140
5,C1-C2-C4-C5 -163°; C5-C6-N7-N8 -72°; C6-N7-N8-H24 155°; C2 on C4 axial; N7 on C6 equatorial,0.151

## CC(C)[C@@H]1C[C@@H]([C@@H](C)[C@@H]2CCCc3c2nsc3S)[C@H](O)C1

conformer,shape,relative energy (eV)
1,C1-C2-C4-C5 174°; C5-C6-C7-C8 68°; C6-C7-C9-C10 175°; S16-C17-S18-H44 -117°; C6-C19-O20-H46 -33°; hydrogen bond O20-H···N15 2.05 Å,0.000
2,C1-C2-C4-C5 176°; C5-C6-C7-C8 65°; C6-C7-C9-C10 180°; S16-C17-S18-H44 139°; C6-C19-O20-H46 -24°; hydrogen bond O20-H···N15 2.06 Å,0.004
3,C1-C2-C4-C5 -62°; C5-C6-C7-C8 -61°; C6-C7-C9-C10 -131°; S16-C17-S18-H44 -9°; C6-C19-O20-H46 78°; hydrogen bond O20-H···N15 2.05 Å,0.006
4,C1-C2-C4-C5 -61°; C5-C6-C7-C8 172°; C6-C7-C9-C10 -67°; S16-C17-S18-H44 -31°; C6-C19-O20-H46 -179°,0.044
5,C1-C2-C4-C5 66°; C5-C6-C7-C8 56°; C6-C7-C9-C10 -177°; S16-C17-S18-H44 -1°; C6-C19-O20-H46 22°; hydrogen bond O20-H···N15 1.96 Å,0.049

## CC(C)[C@@H]1C[C@@H]([C@H](C)[C@@H]2CCCc3c2nsc3S)[C@H](O)C1

conformer,shape,relative energy (eV)
1,C1-C2-C4-C5 176°; C5-C6-C7-C8 -69°; C6-C7-C9-C10 -161°; S16-C17-S18-H44 -32°; C6-C19-O20-H46 -5°; hydrogen bond O20-H···N15 2.03 Å,0.000
2,C1-C2-C4-C5 62°; C5-C6-C7-C8 -69°; C6-C7-C9-C10 -162°; S16-C17-S18-H44 -32°; C6-C19-O20-H46 -21°; hydrogen bond O20-H···N15 2.08 Å,0.056
3,C1-C2-C4-C5 -61°; C5-C6-C7-C8 -68°; C6-C7-C9-C10 -161°; S16-C17-S18-H44 127°; C6-C19-O20-H46 -11°; hydrogen bond O20-H···N15 2.05 Å,0.068
4,C1-C2-C4-C5 58°; C5-C6-C7-C8 -157°; C6-C7-C9-C10 -137°; S16-C17-S18-H44 -25°; C6-C19-O20-H46 83°; hydrogen bond O20-H···N15 1.97 Å,0.091
5,C1-C2-C4-C5 175°; C5-C6-C7-C8 -62°; C6-C7-C9-C10 56°; S16-C17-S18-H44 -172°; C6-C19-O20-H46 168°,0.093

## CC(C)[C@@H]1C[C@@H]([C@H](C)[C@H]2CCCc3c2nsc3S)[C@@H](O)C1

conformer,shape,relative energy (eV)
1,C1-C2-C4-C5 -63°; C5-C6-C7-C8 -63°; C6-C7-C9-C10 61°; S16-C17-S18-H44 30°; C6-C19-O20-H46 54°,0.000
2,C1-C2-C4-C5 53°; C5-C6-C7-C8 -63°; C6-C7-C9-C10 61°; S16-C17-S18-H44 -117°; C6-C19-O20-H46 171°,0.031
3,C1-C2-C4-C5 58°; C5-C6-C7-C8 -65°; C6-C7-C9-C10 61°; S16-C17-S18-H44 -120°; C6-C19-O20-H46 55°,0.048
4,C1-C2-C4-C5 57°; C5-C6-C7-C8 -46°; C6-C7-C9-C10 -146°; S16-C17-S18-H44 -130°; C6-C19-O20-H46 65°,0.108
5,C1-C2-C4-C5 53°; C5-C6-C7-C8 -56°; C6-C7-C9-C10 -85°; S16-C17-S18-H44 173°; C6-C19-O20-H46 -55°,0.126